## Calculated effects of one substituent (isolated molecules, 298.15 K, machine-learned potential, ±0.6 kcal/mol)

### Bond dissociation enthalpy

substituent	molecule	product	bond dissociation enthalpy (kcal/mol)
H	CC(C=O)c1ccncc1	C[C](C=O)c1ccncc1 + [H]	82.8
isopropenyl	C=C(C)CC(C=O)c1ccncc1	C=C(C)C[C](C=O)c1ccncc1 + [H]	83.5
4-methoxyphenyl	COc1ccc(CC(C=O)c2ccncc2)cc1	COc1ccc(C[C](C=O)c2ccncc2)cc1 + [H]	83.7
trifluoromethoxy	O=CC(COC(F)(F)F)c1ccncc1	O=C[C](COC(F)(F)F)c1ccncc1 + [H]	85.1
hydroxy	O=CC(CO)c1ccncc1	O=C[C](CO)c1ccncc1 + [H]	85.4

### Deprotonation enthalpy

substituent	molecule	product	deprotonation enthalpy (kcal/mol)
nitro	CN(C)CC(=O)OC[N+](=O)[O-]	CN(C)CC(=O)O[CH-][N+](=O)[O-]	348.8
methylsulfonyl	CN(C)CC(=O)OCS(C)(=O)=O	CN(C)CC(=O)O[CH-]S(C)(=O)=O	361.4
carboxy	CN(C)CC(=O)OCC(=O)O	CN(C)CC(=O)O[CH-]C(=O)O	362.2
cyano	CN(C)CC(=O)OCC#N	CN(C)CC(=O)O[CH-]C#N	363.5
carbamoyl	CN(C)CC(=O)OCC(N)=O	CN(C)CC(=O)O[CH-]C(N)=O	369.6

### Proton affinity

substituent	molecule	product	proton affinity (kcal/mol)
cyclobutyl	NC(Oc1ccccc1)C(=O)NCC1CCC1	[NH3+]C(Oc1ccccc1)C(=O)NCC1CCC1	221.2
H	CNC(=O)C(N)Oc1ccccc1	CNC(=O)C([NH3+])Oc1ccccc1	221.2
isopropenyl	C=C(C)CNC(=O)C(N)Oc1ccccc1	C=C(C)CNC(=O)C([NH3+])Oc1ccccc1	221.5
methyl	CCNC(=O)C(N)Oc1ccccc1	CCNC(=O)C([NH3+])Oc1ccccc1	222.0
acetamido	CC(=O)NCNC(=O)C(N)Oc1ccccc1	CC(=O)NCNC(=O)C([NH3+])Oc1ccccc1	226.1